Bond dissociation enthalpies of CC1SC(OCC[Si](C)(C)CBr)CCN1[Si](C)(C)C (calculated, isolated molecules, 298.15 K, some bonds left out, from a machine-learned potential, ±0.03 eV)

bond: radicals formed | bond dissociation enthalpy (eV)
C-H: [CH2]C1SC(OCC[Si](C)(C)CBr)CCN1[Si](C)(C)C + hydrogen atom, [H] | 4.385
C-H: [CH2][Si](C)(CBr)CCOC1CCN([Si](C)(C)C)C(C)S1 + hydrogen atom, [H] | 4.377
C-H: [CH2][Si](C)(C)N1CCC(OCC[Si](C)(C)CBr)SC1C + hydrogen atom, [H] | 4.288
C-H: CC1SC(OCC[Si](C)(C)CBr)[CH]CN1[Si](C)(C)C + hydrogen atom, [H] | 4.283
C-H: CC1SC(OC[CH][Si](C)(C)CBr)CCN1[Si](C)(C)C + hydrogen atom, [H] | 4.205
N-Si: CC1[N]CCC(OCC[Si](C)(C)CBr)S1 + C[Si](C)C | 4.100
C-H: CC1SC(O[CH]C[Si](C)(C)CBr)CCN1[Si](C)(C)C + hydrogen atom, [H] | 4.078
C-H: CC1SC(OCC[Si](C)(C)CBr)C[CH]N1[Si](C)(C)C + hydrogen atom, [H] | 4.043
C-H: CC1SC(OCC[Si](C)(C)[CH]Br)CCN1[Si](C)(C)C + hydrogen atom, [H] | 4.038
C-Si: CC1SC(OCC[Si](C)(C)CBr)CCN1[Si](C)C + methyl radical, [CH3] | 3.990
C-Si: CC1SC(OCC[Si](C)CBr)CCN1[Si](C)(C)C + methyl radical, [CH3] | 3.989
C-Si: CC1SC(OCC[Si](C)C)CCN1[Si](C)(C)C + [CH2]Br | 3.954
C-H: CC1S[C](OCC[Si](C)(C)CBr)CCN1[Si](C)(C)C + hydrogen atom, [H] | 3.937
C-Si: [CH2]COC1CCN([Si](C)(C)C)C(C)S1 + C[Si](C)CBr | 3.883
C-C: [CH2]OC1CCN([Si](C)(C)C)C(C)S1 + [CH2][Si](C)(C)CBr | 3.646
C-O: CC1S[CH]CCN1[Si](C)(C)C + C[Si](C)(CBr)CC[O] | 3.484
C-O: CC1SC([O])CCN1[Si](C)(C)C + [CH2]C[Si](C)(C)CBr | 3.456
C-C: methyl radical, [CH3] + C[Si](C)(CBr)CCOC1CCN([Si](C)(C)C)[CH]S1 | 3.282
C-Br: [CH2][Si](C)(C)CCOC1CCN([Si](C)(C)C)C(C)S1 + bromine atom, [Br] | 2.998